Tautomeric equilibria (computed, isolated molecules, 298.15 K, ±1.7 kJ/mol):

| tautomer A | tautomer B | ΔH (A to B) (kJ/mol) | ΔG (A to B) (kJ/mol) | B at equilibrium (%) |
| --- | --- | --- | --- | --- |
| NC[SiH2]C=CO | NC[SiH2]CC=O | -8.4 | -13.6 | >99 |
| O=C(O)C[SiH2]C=[N+]([O-])O | O=C(O)C[SiH2]C[N+](=O)[O-] | -40.1 | -39.9 | >99 |
| [O-][N+](O)=C[SiH2]C=C(O)O | O=C(O)C[SiH2]C[N+](=O)[O-] | -108.2 | -111.4 | >99 |
| O=[N+]([O-])C[SiH2]C=C(O)O | O=C(O)C[SiH2]C[N+](=O)[O-] | -77.3 | -79.8 | >99 |
| OC=C[SiH2]O | O=CC[SiH2]O | -26.1 | -26.2 | >99 |